# Electron affinities of radicals, computed (isolated molecules, 298.15 K, from a machine-learned potential, ±2 kJ/mol)

radical: anion, electron affinity (kJ/mol)
[CH2]C(=O)OCC(=O)C=CO: [CH2-]C(=O)OCC(=O)C=CO, 213.5
[CH2]C(=O)OCC(=O)C=C(O)CN: [CH2-]C(=O)OCC(=O)C=C(O)CN, 218.2
CC(=O)O[CH]C(=O)C=CO: CC(=O)O[CH-]C(=O)C=CO, 221.6
[CH2]C(=O)OCC(=O)C=C(O)CO: [CH2-]C(=O)OCC(=O)C=C(O)CO, 230.8
CC(=O)O[CH]C(=O)C=C(O)CN: CC(=O)O[CH-]C(=O)C=C(O)CN, 235.4
CC(=O)OCC(=O)C=C[O]: CC(=O)OCC(=O)C=C[O-], 302.5
CC(=O)OCC(=O)C=C([O])CN: CC(=O)OCC(=O)C=C([O-])CN, 307.6
CC(=O)OCC(=O)C=C([O])CO: CC(=O)OCC(=O)C=C([O-])CO, 334.4